Computed heats of reaction (gas phase, 298.15 K, ±0.03 eV):

reaction: type | reaction enthalpy (eV) | Gibbs energy of reaction (eV)
- O=C(Cl)COc1ccccc1 + hydrogen bromide (Br) ⇌ O=C(Br)COc1ccccc1 + hydrogen chloride (Cl): reverse of the exchange of bromine for chlorine | -0.056 | -0.051
- O=C(Br)COc1ccc([N+](=O)[O-])cc1 + water (O) ⇌ O=C(Br)COc1ccccc1 + nitric acid (O[N+](=O)[O-]): reverse of the nitration of the aromatic ring with nitric acid | 1.323 | 1.254
- O=C(Br)COc1ccccc1[N+](=O)[O-] + water (O) ⇌ O=C(Br)COc1ccccc1 + nitric acid (O[N+](=O)[O-]): reverse of the nitration of the aromatic ring with nitric acid | 1.072 | 1.008
- O=C(Br)COc1ccc(Cl)cc1 + hydrogen chloride (Cl) ⇌ O=C(Br)COc1ccccc1 + chlorine (ClCl): reverse of the chlorination of the aromatic ring | 1.242 | 1.217
- CCOc1ccccc1 + O=CBr ⇌ O=C(Br)COc1ccccc1 + methane (C): reverse of the exchange of groups with methane | -0.303 | -0.193
- O=C(Br)COc1ccccc1Cl + hydrogen chloride (Cl) ⇌ O=C(Br)COc1ccccc1 + chlorine (ClCl): reverse of the chlorination of the aromatic ring | 1.179 | 1.151
- O=C(Br)C(Cl)Oc1ccccc1 + hydrogen chloride (Cl) ⇌ O=C(Br)COc1ccccc1 + chlorine (ClCl): reverse of the chlorination of a saturated carbon | 1.119 | 1.101
- CC(=O)Br + anisole (COc1ccccc1) ⇌ O=C(Br)COc1ccccc1 + methane (C): reverse of the exchange of groups with methane | -0.056 | 0.065